# Proton affinity by substituent (calculated, isolated molecules, 298.15 K, ±2 kJ/mol)

substituent      molecule                    product                         proton affinity (kJ/mol)
nitro            CSc1cc([N+](=O)[O-])[nH]n1  CSc1cc([N+](=O)[O-])[nH][nH+]1  848.2
fluoro           CSc1cc(F)[nH]n1             CSc1cc(F)[nH][nH+]1             889.4
bromo            CSc1cc(Br)[nH]n1            CSc1cc(Br)[nH][nH+]1            895.1
carbamoyl        CSc1cc(C(N)=O)[nH]n1        CSc1cc(C(N)=O)[nH][nH+]1        899.0
methoxycarbonyl  COC(=O)c1cc(SC)n[nH]1       COC(=O)c1cc(SC)[nH+][nH]1       899.3
methylsulfinyl   CSc1cc(S(C)=O)[nH]n1        CSc1cc(S(C)=O)[nH][nH+]1        901.9
H                CSc1cc[nH]n1                CSc1cc[nH][nH+]1                908.0
hydroxy          CSc1cc(O)[nH]n1             CSc1cc(O)[nH][nH+]1             921.1
methyl           CSc1cc(C)[nH]n1             CSc1cc(C)[nH][nH+]1             926.7
methoxy          COc1cc(SC)n[nH]1            COc1cc(SC)[nH+][nH]1            932.3
cyclopropyl      CSc1cc(C2CC2)[nH]n1         CSc1cc(C2CC2)[nH][nH+]1         933.5